Isomers (calculated, isolated molecules, 298.15 K, from a machine-learned potential, ±0.2 kcal/mol)

**C8H15NO3**

isomer: enthalpy above the lowest of these (kcal/mol)
- CC(C)[C@@H]1CCC[C@H]([N+](=O)[O-])O1: 2.3
- CC(C)[C@@H]1CCC[C@@H]([N+](=O)[O-])O1: 0.0

**C5H6F2N2**

- N#CCC/N=C\C(F)F: 3.8
- N#CCC/N=C/C(F)F: 0.0

**C17H29N3O3Si**

- C[Si@@](CNCc1cocn1)(CC(N)=O)[C@@H]1C[C@@H]2CCCC[C@@H]2CO1: 6.3
- C[Si@@](CNCc1cocn1)(CC(N)=O)[C@@H]1C[C@H]2CCCC[C@H]2CO1: 6.1
- C[Si@@](CNCc1cocn1)(CC(N)=O)[C@@H]1C[C@@H]2CCCC[C@H]2CO1: 0.0
- C[Si@@](CNCc1cocn1)(CC(N)=O)[C@@H]1C[C@H]2CCCC[C@@H]2CO1: 3.7

**C6H10NO3P**

- CP(C)[C@@H](C=O)/C=C/[N+](=O)[O-]: 0.0
- CP(C)[C@@H](C=O)/C=C\[N+](=O)[O-]: 0.1